Heats of reaction, calculated (isolated molecules, 298.15 K, ±2 kJ/mol)

reaction,type,ΔH (kJ/mol)
N#CC#CC(F)Cl + hydrogen chloride (Cl) ⇌ N#CC#CCF + chlorine (ClCl),reverse of the chlorination of a saturated carbon,108
CC#CC#N + fluoromethane (CF) ⇌ N#CC#CCF + methane (C),reverse of the exchange of groups with methane,8
NC(=O)C#CCF ⇌ N#CC#CCF + water (O),reverse of the addition of water to the C≡N bond,73
N#CC=CCF ⇌ N#CC#CCF + hydrogen ([H][H]),reverse of the hydrogenation of the C#C bond to C=C,193
C=C(Cl)C=CC=CC ⇌ C=C(Cl)C=CC#CC + hydrogen ([H][H]),reverse of the hydrogenation of the C#C bond to C=C,172
CC#CC=CC(C)Cl ⇌ C=C(Cl)C=CC#CC + hydrogen ([H][H]),reverse of the hydrogenation of the C=C bond,114
CC#CC=CC(Cl)CBr ⇌ C=C(Cl)C=CC#CC + hydrogen bromide (Br),reverse of the addition of hydrogen bromide to the C=C bond,52
C=C(Cl)CCC#CC ⇌ C=C(Cl)C=CC#CC + hydrogen ([H][H]),reverse of the hydrogenation of the C=C bond,98
methanol (CO) + O=C(O)CC(O)S ⇌ COC(=O)CC(O)S + water (O),reverse of the hydrolysis of the C(=O)-O bond,-22
O=C(CC(O)S)OCCl + hydrogen chloride (Cl) ⇌ COC(=O)CC(O)S + chlorine (ClCl),reverse of the chlorination of a saturated carbon,109
CCC(O)S + methyl formate (COC=O) ⇌ COC(=O)CC(O)S + methane (C),reverse of the exchange of groups with methane,-40
COC(=O)CC(=O)S + hydrogen ([H][H]) ⇌ COC(=O)CC(O)S,reverse of the loss of hydrogen from the alcohol,-54
CC1CCN(C(N)Cl)CC1 + hydrogen chloride (Cl) ⇌ CC1CCN(CN)CC1 + chlorine (ClCl),reverse of the chlorination of a saturated carbon,157
CC1CCN(CN)C(Cl)C1 + hydrogen chloride (Cl) ⇌ CC1CCN(CN)CC1 + chlorine (ClCl),reverse of the chlorination of a saturated carbon,155